## Calculated enthalpies of isomers (gas phase, 298.15 K)

### C9H9F3S (±1 kJ/mol)

{"isomer": "FC(F)(F)[C@@H]1CC[C@@H]1c1cccs1", "relative_enthalpy_kj_per_mol": 10.5}
{"isomer": "FC(F)(F)[C@@H]1CC[C@H]1c1cccs1", "relative_enthalpy_kj_per_mol": 0.0}

### C7H13FS2 (±1.9 kJ/mol)

{"isomer": "FCCSSCC1CCC1", "relative_enthalpy_kj_per_mol": 100.0}
{"isomer": "C[C@@]1(F)CCCCSCS1", "relative_enthalpy_kj_per_mol": 42.6}
{"isomer": "CS[C@@H]1CC[C@@H](F)[C@H](S)C1", "relative_enthalpy_kj_per_mol": 0.0}

### C11H12N6O4 (±1.3 kJ/mol)

{"isomer": "CN(C)c1cc(Cc2nnno2)nc(/C(=N/O)C(=O)O)c1", "relative_enthalpy_kj_per_mol": 29.1}
{"isomer": "CN(C)c1cc(Cc2nnno2)nc(/C(=N\\O)C(=O)O)c1", "relative_enthalpy_kj_per_mol": 0.0}

### C11H10ClNO4 (±3 kJ/mol)

{"isomer": "O=C(/C=C\\[C@@H](O)c1ccc([N+](=O)[O-])cc1)CCl", "relative_enthalpy_kj_per_mol": 113.1}
{"isomer": "O=C(/C=C/c1ccc([N+](=O)[O-])cc1)OCCCl", "relative_enthalpy_kj_per_mol": 49.9}
{"isomer": "O=C(CCl)CCC(=O)c1ccc([N+](=O)[O-])cc1", "relative_enthalpy_kj_per_mol": 38.8}
{"isomer": "O=C1OC[C@@H](CCl)[C@@H]1c1ccc([N+](=O)[O-])cc1", "relative_enthalpy_kj_per_mol": 0.1}
{"isomer": "O=C1OC[C@@H](c2ccc([N+](=O)[O-])cc2)[C@H]1CCl", "relative_enthalpy_kj_per_mol": 0.0}

### C11H11BrN2 (±1 kJ/mol)

{"isomer": "CN(/C=C\\c1ccc(C#N)cc1)CBr", "relative_enthalpy_kj_per_mol": 17.3}
{"isomer": "CN(/C=C/c1ccc(C#N)cc1)CBr", "relative_enthalpy_kj_per_mol": 0.0}

### C14H18O2 (±1.1 kJ/mol)

{"isomer": "CC(C)(C)CC(=O)/C=C\\Oc1ccccc1", "relative_enthalpy_kj_per_mol": 6.9}
{"isomer": "CC(C)(C)CC(=O)/C=C/Oc1ccccc1", "relative_enthalpy_kj_per_mol": 0.0}